**Vibrations (calculated, gas phase, harmonic)**

NC(=O)C1=CCC[C@H]1Br, C6H8BrNO

Frequencies (harmonic, cm-1): 62, 96, 129, 186, 240, 288, 373, 404, 470, 536, 543, 605, 664, 708, 766, 845, 877, 898, 939, 971, 1038, 1054, 1112, 1120, 1165, 1221, 1243, 1266, 1312, 1336, 1363, 1392, 1477, 1493, 1635, 1676, 1758, 3039, 3055, 3100, 3136, 3142, 3220, 3566, 3698
Zero-point energy: 84.7 kcal/mol
Entropy at 298.15 K (vibrations below 60 cm^-1 counted as 60): 396.6 J/(mol K)
Rotational constants (GHz): 1.519, 0.948, 0.643

OC[C@H](Br)c1cccs1, C6H7BrOS

Frequencies (harmonic, cm-1): 34, 88, 124, 148, 232, 265, 347, 390, 414, 507, 567, 613, 641, 716, 718, 771, 847, 876, 919, 959, 1061, 1076, 1099, 1111, 1177, 1218, 1228, 1264, 1305, 1391, 1403, 1432, 1475, 1498, 1575, 3018, 3093, 3126, 3212, 3229, 3256, 3795
Zero-point energy: 74.6 kcal/mol
Entropy at 298.15 K (vibrations below 60 cm^-1 counted as 60): 405.8 J/(mol K)
Rotational constants (GHz): 1.678, 0.606, 0.537

N[C@H](CO)C(=O)NCC=O, C5H10N2O3

Frequencies (harmonic, cm-1): 53, 82, 110, 141, 164, 228, 237, 259, 304, 340, 354, 504, 550, 582, 598, 656, 694, 793, 813, 868, 879, 897, 955, 996, 1077, 1108, 1123, 1157, 1205, 1227, 1260, 1302, 1320, 1380, 1388, 1396, 1409, 1443, 1445, 1507, 1547, 1646, 1742, 1788, 2956, 3053, 3056, 3082, 3102, 3114, 3501, 3592, 3612, 3734
Zero-point energy: 103.4 kcal/mol
Entropy at 298.15 K (vibrations below 60 cm^-1 counted as 60): 421.9 J/(mol K)
Rotational constants (GHz): 1.940, 1.055, 0.916

C[C@H]1O[C@H]1F, C3H5FO

Frequencies (harmonic, cm-1): 176, 237, 365, 528, 585, 786, 824, 995, 1013, 1120, 1131, 1189, 1195, 1304, 1378, 1426, 1476, 1502, 1522, 3053, 3125, 3140, 3162, 3182
Zero-point energy: 49.2 kcal/mol
Entropy at 298.15 K (vibrations below 60 cm^-1 counted as 60): 298.4 J/(mol K)
Rotational constants (GHz): 8.473, 4.918, 3.715

C[C@H]1O[C@@H]1F, C3H5FO

Frequencies (harmonic, cm-1): 187, 266, 304, 473, 559, 769, 880, 1004, 1032, 1131, 1136, 1171, 1198, 1293, 1361, 1421, 1481, 1501, 1529, 3050, 3128, 3135, 3158, 3175
Zero-point energy: 49.1 kcal/mol
Entropy at 298.15 K (vibrations below 60 cm^-1 counted as 60): 299.1 J/(mol K)
Rotational constants (GHz): 13.415, 3.530, 3.166